Enthalpies of isomers (computed, gas phase, 298.15 K)

**C10H17N3OS2 (±1.1 kJ/mol)**

isomer: enthalpy above the lowest of these (kJ/mol)
C#C[C@H]1S[C@H](NC)C[C@@H](N(C)C/C=N/O)S1: 0
C#C[C@H]1S[C@@H](NC)C[C@@H](N(C)C/C=N/O)S1: 6
C#C[C@H]1S[C@H](NC)C[C@@H](N(C)C/C=N\O)S1: 7
C#C[C@H]1S[C@H](NC)C[C@H](N(C)C/C=N\O)S1: 13

**C8H20N5O3PS (±1.2 kJ/mol)**

CP(C)[C@H]1CCN[C@@H](NN)[C@H]1S(=O)(=O)NC(N)=O: 0
CP(C)[C@H]1CCN[C@@H](NN)[C@@H]1S(=O)(=O)NC(N)=O: 17
CP(C)[C@H]1CCN[C@H](NN)[C@H]1S(=O)(=O)NC(N)=O: 28
CP(C)[C@H]1CCN[C@H](NN)[C@@H]1S(=O)(=O)NC(N)=O: 30

**C18H18N4O (±1.4 kJ/mol)**

CC(C)ONc1cc(/N=C/c2cnccn2)cc2ccccc12: 0
CC(C)ONc1cc(/N=C\c2cnccn2)cc2ccccc12: 17

**C16H23N3O (±1.3 kJ/mol)**

O=C(Nc1cccnc1)N[C@H]1CC[C@@H]2CCC[C@@H]2CC1: 0
O=C(Nc1cccnc1)NC1CC[C@H]2CCC[C@@H]2CC1: 6
O=C(Nc1cccnc1)N[C@@H]1CC[C@@H]2CCC[C@@H]2CC1: 8

**C9H11N (±0.8 kJ/mol)**

C#C[C@@H]1CC[C@@H](C#N)CC1: 0
C#C[C@@H]1CC[C@H](C#N)CC1: 0

**C16H30N6O2 (±4 kJ/mol)**

CC(C)(C)[C@H](N)c1nnc(CNC(=O)N2CCCCCC[C@H]2O)[nH]1: 0
CCO[C@H]1CNC[C@@H](CCO)[C@@](NC)(NN)c2c(NN)cccc21: 401

**C7H8O4 (±0.9 kJ/mol)**

O=CC(C=O)/C=C/CC(=O)O: 0
O=CC(C=O)/C=C\CC(=O)O: 4

**C3H6BrNSi (±0.7 kJ/mol)**

[SiH3]/N=C/C=C/Br: 0
[SiH3]/N=C/C=C\Br: 2
[SiH3]/N=C\C=C/Br: 14